Calculated forces (eV/Å, ±0.009) and positions (Å), a distorted molecule. Atoms in the order of the SMILES, hydrogens last

C=CC(=O)Cc1ccc(C)cc1:

Energy above the relaxed shape: 0.443 eV

atom Fx Fy Fz x y z
C1 0.028 -0.025 0.003 1.561 -0.133 2.832
C2 -0.037 0.014 -0.008 2.316 -0.950 2.093
C3 0.049 -0.019 -0.015 1.789 -1.884 1.071
O4 -0.032 0.021 0.028 2.565 -2.541 0.401
C5 -0.018 -0.015 0.016 0.294 -1.988 0.845
C6 -0.561 0.176 0.471 -0.221 -0.831 0.020
C7 0.458 -0.759 0.409 -1.320 -0.083 0.434
C8 -2.489 -0.926 4.327 -1.796 0.973 -0.337
C9 3.697 2.120 -7.455 -1.232 1.285 -1.446
C10 -0.214 -0.621 1.160 -1.720 2.427 -2.394
C11 -0.948 -0.256 1.476 -0.080 0.564 -1.949
C12 0.183 0.353 -0.673 0.396 -0.493 -1.184
H13 -0.001 0.008 0.000 2.010 0.534 3.554
H14 -0.009 -0.001 -0.004 0.487 -0.098 2.729
H15 0.012 -0.001 0.002 3.393 -0.961 2.190
H16 0.008 0.001 -0.016 -0.235 -2.025 1.797
H17 0.010 0.013 -0.002 0.126 -2.929 0.322
H18 0.029 -0.018 -0.003 -1.815 -0.330 1.366
H19 -0.055 -0.033 0.110 -2.653 1.538 0.005
H20 -0.062 0.116 -0.107 -2.205 3.190 -1.786
H21 0.018 -0.069 0.031 -2.457 2.051 -3.103
H22 0.128 -0.213 0.190 -0.923 2.902 -2.965
H23 -0.223 0.171 0.050 0.415 0.813 -2.879
H24 0.029 -0.038 0.012 1.254 -1.059 -1.521